Isomers of C13H22N4O (calculated, gas phase, 298.15 K, ±3 kJ/mol)

| isomer | enthalpy above the lowest of these (kJ/mol) |
| --- | --- |
| C=C[C@H]1CC[C@](C)(CN(CN)c2conn2)CC1 | 193 |
| CN(C)[C@@H]1CCCC[C@](C)(/N=N/c2cocn2)C1 | 174 |
| C=C[C@@H]1NCC[C@@H]1NC(=O)[C@]12CC[C@@]1(N)CCN2 | 52 |
| CN(c1cnccn1)[C@@H]1CCN[C@@H](CCO)CC1 | 42 |
| CO[C@@H]1CCC[C@@H]2CC[C@@H](NCc3nc[nH]n3)[C@H]21 | 14 |
| c1n[nH]c(OC[C@@H]2CC[C@H]3CCNCC[C@@H]3C2)n1 | 0 |